Computed enthalpies of isomers (gas phase, 298.15 K)

**C5H10N4 (±0.4 kcal/mol)**

isomer	enthalpy above the lowest of these (kcal/mol)
CN(C)c1c[nH]c(N)n1	0.0
CN(C)c1nc(N)c[nH]1	1.2
CC(C)(C)c1nnn[nH]1	16.6
CC(C)c1nnnn1C	20.1
CN(C)Cn1ccnn1	30.1

**C2H6N2O (±0.15 kcal/mol)**

isomer	enthalpy above the lowest of these (kcal/mol)
N[C@H]1N[C@H]1O	0.0
N[C@H]1N[C@@H]1O	2.0

**C10H21NO2 (±0.2 kcal/mol)**

isomer	enthalpy above the lowest of these (kcal/mol)
CC(C)[C@H]1CN[C@H](CO)O[C@H](C)C1	0.0
CC(C)[C@H]1CN[C@H](CO)O[C@@H](C)C1	0.0
CC(C)[C@H]1CN[C@@H](CO)O[C@@H](C)C1	0.3
CC(C)[C@H]1CN[C@@H](CO)O[C@H](C)C1	3.1

**C9H17N (±0.2 kcal/mol)**

isomer	enthalpy above the lowest of these (kcal/mol)
CC(C)(C)[C@H]1C[C@@H]1/C=C\N	0.0
CC(C)(C)[C@H]1C[C@@H]1/C=C/N	1.2
CC(C)(C)[C@H]1C[C@H]1/C=C\N	1.9
CC(C)(C)[C@H]1C[C@H]1/C=C/N	3.6

**C5H7NO3S (±0.2 kcal/mol)**

isomer	enthalpy above the lowest of these (kcal/mol)
C[S@](=O)C[C@H](C#N)C(=O)O	0.0
C[S@](=O)C[C@@H](C#N)C(=O)O	0.5

**C7H10O2S (±0.2 kcal/mol)**

isomer	enthalpy above the lowest of these (kcal/mol)
C=C[C@H](S/C=C/C)C(=O)O	0.0
C=C[C@H](S/C=C\C)C(=O)O	0.0

**C14H19N3O5S2 (±1 kcal/mol)**

isomer	enthalpy above the lowest of these (kcal/mol)
C[C@H]([C@H](O)c1c[nH]c(CC(=O)c2csnc2CCO)n1)S(C)(=O)=O	0.0
CO[C@H]1CCO[C@@H]2SCCC[C@]12C(=O)c1nnccc1S(N)(=O)=O	46.4

**C11H19NO2 (±0.2 kcal/mol)**

isomer	enthalpy above the lowest of these (kcal/mol)
C1CC[C@H]2CCC[C@@]23OCN[C@H]3OC1	0.0
C1CC[C@H]2CCC[C@]23OCN[C@@H]3OC1	0.9
C1CC[C@H]2CCC[C@]23OCN[C@H]3OC1	4.4
C1CC[C@H]2CCC[C@@]23OCN[C@@H]3OC1	9.3